Computed conformers (gas phase, atoms numbered as in the SMILES, hydrogens last, ±0.4 kJ/mol)

NCCC(=O)OCB(O)O

conformer: shape | ΔE (kJ/mol)
1: H11-N1-C2-C3 -65°; N1-C2-C3-C4 -57°; C2-C3-C4-O5 -72°; C3-C4-O6-C7 -170°; C4-O6-C7-B8 73°; hydrogen bond O10-H···N1 1.91 Å | 0.00
2: H11-N1-C2-C3 -59°; N1-C2-C3-C4 -179°; C2-C3-C4-O5 83°; C3-C4-O6-C7 -179°; C4-O6-C7-B8 -73°; hydrogen bond O9-H···O5 1.89 Å | 25.19
3: H11-N1-C2-C3 177°; N1-C2-C3-C4 -53°; C2-C3-C4-O5 123°; C3-C4-O6-C7 176°; C4-O6-C7-B8 -178° | 26.13
4: H11-N1-C2-C3 -53°; N1-C2-C3-C4 64°; C2-C3-C4-O5 -78°; C3-C4-O6-C7 -176°; C4-O6-C7-B8 -178° | 35.32

COC[C@@H]1[C@@H](C#N)[C@@H](S)C[C@@H]2[C@H]1CNC[C@H]2O

1: C1-O2-C3-C4 177°; O2-C3-C4-C5 63°; C5-C8-S9-H26 66°; C15-C16-O17-H37 36°; C3 on C4 axial; C6 on C5 axial; S9 on C8 equatorial; C16 on C11 equatorial; C13 on C12 axial; C10 on C11 axial; C4 on C12 equatorial; O17 on C16 axial; hydrogen bond O17-H···N14 2.23 Å | 0.00
2: C1-O2-C3-C4 -175°; O2-C3-C4-C5 56°; C5-C8-S9-H26 -63°; C15-C16-O17-H37 38°; hydrogen bond O17-H···N14 2.23 Å | 9.42
3: C1-O2-C3-C4 -173°; O2-C3-C4-C5 56°; C5-C8-S9-H26 74°; C15-C16-O17-H37 38°; hydrogen bond O17-H···N14 2.23 Å | 20.07
4: C1-O2-C3-C4 72°; O2-C3-C4-C5 -112°; C5-C8-S9-H26 64°; C15-C16-O17-H37 -179°; C3 on C4 axial; C6 on C5 axial; S9 on C8 equatorial; C16 on C11 equatorial; C13 on C12 axial; C10 on C11 axial; C4 on C12 equatorial; O17 on C16 axial | 26.96
5: C1-O2-C3-C4 82°; O2-C3-C4-C5 179°; C5-C8-S9-H26 75°; C15-C16-O17-H37 37°; hydrogen bond O17-H···N14 2.22 Å | 29.76

COC[C@@H]1[C@@H](C#N)[C@@H](S)C[C@H]2[C@@H]1CNC[C@@H]2O

1: C1-O2-C3-C4 -175°; O2-C3-C4-C5 48°; C5-C8-S9-H26 -64°; C15-C16-O17-H37 -178°; C3 on C4 equatorial; C6 on C5 equatorial; S9 on C8 axial; C16 on C11 equatorial; C13 on C12 axial; C10 on C11 axial; C4 on C12 equatorial; O17 on C16 axial | 0.00
2: C1-O2-C3-C4 177°; O2-C3-C4-C5 176°; C5-C8-S9-H26 72°; C15-C16-O17-H37 -38°; C3 on C4 equatorial; C6 on C5 equatorial; S9 on C8 axial; C16 on C11 equatorial; C13 on C12 axial; C10 on C11 axial; C4 on C12 equatorial; O17 on C16 axial; hydrogen bond O17-H···N14 2.25 Å | 1.70
3: C1-O2-C3-C4 172°; O2-C3-C4-C5 -78°; C5-C8-S9-H26 -63°; C15-C16-O17-H37 -38°; C3 on C4 equatorial; C6 on C5 equatorial; S9 on C8 axial; C16 on C11 equatorial; C13 on C12 axial; C10 on C11 axial; C4 on C12 equatorial; O17 on C16 axial; hydrogen bond O17-H···N14 2.26 Å | 5.27
4: C1-O2-C3-C4 73°; O2-C3-C4-C5 171°; C5-C8-S9-H26 -171°; C15-C16-O17-H37 -38°; C3 on C4 equatorial; C6 on C5 equatorial; S9 on C8 axial; C16 on C11 equatorial; C13 on C12 axial; C10 on C11 axial; C4 on C12 equatorial; O17 on C16 axial; hydrogen bond O17-H···N14 2.24 Å | 7.85
5: C1-O2-C3-C4 -173°; O2-C3-C4-C5 48°; C5-C8-S9-H26 74°; C15-C16-O17-H37 63°; C3 on C4 equatorial; C6 on C5 equatorial; S9 on C8 axial; C16 on C11 equatorial; C13 on C12 axial; C10 on C11 axial; C4 on C12 equatorial; O17 on C16 axial | 8.17

C=C(NC(C)=O)c1nsc(O/C=N\O)n1

1: C1-C2-N3-C4 0°; C2-N3-C4-C5 179°; C1-C2-C7-N8 180°; S9-C10-O11-C12 -179°; C10-O11-C12-N13 -179° | 0.00
2: C1-C2-N3-C4 0°; C2-N3-C4-C5 -177°; C1-C2-C7-N8 -179°; S9-C10-O11-C12 -178°; C10-O11-C12-N13 -179° | 0.08
3: C1-C2-N3-C4 -1°; C2-N3-C4-C5 -178°; C1-C2-C7-N8 180°; S9-C10-O11-C12 180°; C10-O11-C12-N13 180° | 0.31
4: C1-C2-N3-C4 1°; C2-N3-C4-C5 178°; C1-C2-C7-N8 -1°; S9-C10-O11-C12 179°; C10-O11-C12-N13 -179°; hydrogen bond N3-H···N15 2.16 Å | 9.79

C=C[C@@H](N/C=C/CF)c1ccc([N+](=O)[O-])cc1

1: C1-C2-C3-N4 118°; C2-C3-N4-C5 -162°; C3-N4-C5-C6 -16°; C5-C6-C7-F8 -111°; C2-C3-C9-C10 78° | 0.00
2: C1-C2-C3-N4 -6°; C2-C3-N4-C5 -85°; C3-N4-C5-C6 18°; C5-C6-C7-F8 109°; C2-C3-C9-C10 -48° | 3.59
3: C1-C2-C3-N4 120°; C2-C3-N4-C5 -175°; C3-N4-C5-C6 150°; C5-C6-C7-F8 114°; C2-C3-C9-C10 94° | 6.30
4: C1-C2-C3-N4 123°; C2-C3-N4-C5 -64°; C3-N4-C5-C6 -147°; C5-C6-C7-F8 -113°; C2-C3-C9-C10 -79° | 7.54
5: C1-C2-C3-N4 -12°; C2-C3-N4-C5 -178°; C3-N4-C5-C6 146°; C5-C6-C7-F8 114°; C2-C3-C9-C10 -70° | 8.42

C=C[C@@H](N/C=C\CF)c1ccc([N+](=O)[O-])cc1

1: C1-C2-C3-N4 125°; C2-C3-N4-C5 -60°; C3-N4-C5-C6 -159°; C5-C6-C7-F8 54°; C2-C3-C9-C10 100° | 0.00
2: C1-C2-C3-N4 -10°; C2-C3-N4-C5 -179°; C3-N4-C5-C6 161°; C5-C6-C7-F8 -53°; C2-C3-C9-C10 108° | 0.77
3: C1-C2-C3-N4 7°; C2-C3-N4-C5 -169°; C3-N4-C5-C6 -153°; C5-C6-C7-F8 49°; C2-C3-C9-C10 120° | 1.67
4: C1-C2-C3-N4 118°; C2-C3-N4-C5 -149°; C3-N4-C5-C6 -16°; C5-C6-C7-F8 78°; C2-C3-C9-C10 75° | 5.59